## Enthalpies of isomers, computed (isolated molecules, 298.15 K)

### C4H4N2OS (±0.008 eV)

isomer: relative enthalpy (eV)
N#CCC(=O)/N=C\S: 0.014
N#CCC(=O)/N=C/S: 0.000

### C10H15F3N6O3 (±0.014 eV)

NC(N)C[C@@H](CO)[C@H](OC(F)(F)F)C(=O)Nc1nccnn1: 0.000
NC(N)C[C@@H](CO)[C@@H](OC(F)(F)F)C(=O)Nc1nccnn1: 0.022

### C11H19NO3 (±0.011 eV)

CC(=O)N1CC[C@@]2(CCO)OCCC[C@@H]12: 0.000
CC(=O)N1CC[C@@]2(CCO)OCCC[C@H]12: 0.273

### C18H27NS (±0.013 eV)

CC[C@@]12CNCC[C@H]1c1ccccc1[C@@H](C(C)(C)C)S2: 0.156
CC[C@@]12CNCC[C@H]1c1ccccc1[C@H](C(C)(C)C)S2: 0.000
CC[C@@]12CNCC[C@@H]1c1ccccc1[C@H](C(C)(C)C)S2: 0.115
CC[C@@]12CNCC[C@@H]1c1ccccc1[C@@H](C(C)(C)C)S2: 0.125

### C14H18O (±0.03 eV)

c1ccc(C[C@@H]2CO[C@H](C3CC3)C2)cc1: 0.701
Cc1ccc(CO/C=C/C2CCC2)cc1: 1.236
CCC/C=C/C(=O)CCc1ccccc1: 0.000

### C12H22ClFN4O4 (±0.014 eV)

CCO/C(CC(=O)N[C@@]1(Cl)[C@@H]([C@@H](C)CO)C[C@]1(F)NN)=N/O: 0.053
CCO/C(CC(=O)N[C@@]1(Cl)[C@@H]([C@H](C)CO)C[C@@]1(F)NN)=N/O: 0.000
CCO/C(CC(=O)N[C@@]1(Cl)[C@@H]([C@H](C)CO)C[C@@]1(F)NN)=N\O: 0.082
CCO/C(CC(=O)N[C@@]1(Cl)[C@@H]([C@H](C)CO)C[C@]1(F)NN)=N/O: 0.052